Calculated geometry (gas phase, Å, at the energy minimum):

35
C15H14N4O2
O -3.0460 1.1588 -1.3211
H 3.4376 0.0445 -0.1624
C -0.6217 -0.1496 -3.5852
H 2.0057 1.8882 3.9688
H 3.0089 -0.7551 1.9235
C -0.8125 -1.7863 2.4345
H 2.5882 -0.3862 4.3250
C -1.3344 -0.5711 0.4473
C 0.3482 0.6528 -0.7588
C 0.9896 -0.4919 1.2681
H 3.0465 1.3989 0.8953
N -1.6145 0.6110 -2.9933
H -3.1629 1.8371 -3.8338
H -0.1286 -2.1352 3.1963
O 2.1872 1.3227 3.2168
C 1.8846 -0.0183 3.5741
N -0.6510 -0.0646 -4.8814
N -2.0402 -2.2134 2.5783
H 2.7653 1.5198 -0.8461
N -2.9887 -1.8411 1.6714
C -0.9588 0.2341 -0.6559
H 0.0578 -0.7478 -3.0053
C -0.3550 -0.9411 1.3833
C 2.0011 -0.8675 2.3179
C -1.9745 0.7016 -1.6377
C -2.3218 1.2005 -4.0311
H -1.9574 1.0398 -6.1843
H 0.6365 1.2865 -1.5881
C -2.6483 -1.0699 0.6706
C -1.7094 0.7862 -5.1696
H 0.8737 -0.0873 3.9840
C 2.7252 0.8519 0.0114
H 1.8875 -1.9153 2.5968
H -3.4504 -0.8086 -0.0048
C 1.3324 0.3158 0.1957

Structure: Cc1cc(C(=O)n2ccnc2)c2cnncc2c1CCO

13
C4H7ClO
C 1.4387 0.7973 1.0511
H -1.8846 0.3390 -0.8181
C 0.1556 0.4503 0.9734
H 0.3715 -1.4931 0.1151
H -1.1507 -1.2210 0.9720
H 0.3425 0.7812 -1.5607
C -0.4114 -0.7628 0.3118
Cl 2.7361 -0.1542 0.4220
H -0.5454 1.1528 1.4110
H 1.7728 1.7034 1.5311
C -1.0938 -0.3961 -1.0026
O -0.1774 0.0829 -1.9670
H -1.5539 -1.2797 -1.4392

Structure: OCC/C=C\Cl

36
C14H20O2
C 0.7428 -1.1667 1.0498
C 0.3015 1.8313 0.9271
H -1.2753 -1.1160 0.3561
C -0.4251 3.5000 -0.6417
C 0.3781 3.1236 0.4259
H 3.6052 -1.6703 -0.4625
C -0.5698 0.8939 0.3728
C -1.3026 2.5704 -1.1865
C 0.6989 -2.4210 -1.2636
O 1.2627 3.9757 1.0232
C 1.3583 -1.3927 -0.3134
H -2.4824 1.0314 1.9986
H 2.7159 -2.9504 0.3875
O -2.5662 0.1369 2.3404
H 2.3012 -3.8984 -1.8883
H 0.2147 -3.2150 -0.6917
H 0.9425 1.5699 1.7584
C 2.1151 -2.8413 -1.7144
C -0.6293 -0.4937 0.9770
H -3.0954 -0.0624 -0.5962
C -2.3771 0.3104 -1.3262
H -1.8739 -0.5538 -1.7608
H -0.3703 4.5045 -1.0421
H -0.6136 0.1226 3.0451
H -2.9292 0.8083 -2.1210
H 1.4218 -0.5709 1.6666
C -1.3978 1.2675 -0.6991
H 1.4799 -0.4397 -0.8339
H 0.6333 -2.1335 1.5521
C 2.6635 -2.2130 -0.4148
H 0.0081 -2.0558 -2.0214
C -1.2684 -0.4307 2.3626
H -1.3891 -1.4385 2.7576
H 2.4320 -2.2765 -2.5897
H -1.9324 2.8674 -2.0149
H 1.2222 4.8263 0.5815

Structure: Cc1ccc(O)cc1[C@H](CO)CC1CCC1